**Tautomers (calculated, isolated molecules, 298.15 K, ±0.5 kcal/mol)**

| tautomer A | tautomer B | ΔH (A to B) (kcal/mol) | ΔG (A to B) (kcal/mol) |
| --- | --- | --- | --- |
| CC(C)(C)c1cc(O)ccn1 | CC(C)(C)C1=NC=CC(=O)C1 | 17.7 | 17.0 |
| CC(C)(C)c1cc(O)ccn1 | CC(C)(C)c1cc(=O)cc[nH]1 | 3.7 | 3.5 |